Calculated conformers of CC(C)c1cccc(S(C)(=O)=O)n1 (isolated molecules, atoms numbered as in the SMILES, hydrogens last, machine-learned potential, ±0.1 kcal/mol)

conformer  shape                                  ΔE (kcal/mol)
1          C1-C2-C4-C5 -116°; C7-C8-S9-C10 -133°  0.00
2          C1-C2-C4-C5 24°; C7-C8-S9-C10 135°     0.74
3          C1-C2-C4-C5 119°; C7-C8-S9-C10 180°    0.91
4          C1-C2-C4-C5 62°; C7-C8-S9-C10 180°     1.79